**Calculated conformers (gas phase, atoms numbered as in the SMILES, hydrogens last, from a machine-learned potential, ±0.1 kcal/mol)**

CN(C)[C@@]12O[C@]1(OCN1CCCCC1)C[C@H]2F:

conformer,shape,ΔE (kcal/mol)
1,C1-N2-C4-O5 -53°; O5-C6-O7-C8 -70°; C6-O7-C8-N9 164°; O7-C8-N9-C10 -64°; C8 on N9 equatorial,0.00
2,C1-N2-C4-O5 -153°; O5-C6-O7-C8 47°; C6-O7-C8-N9 -116°; O7-C8-N9-C10 68°; C8 on N9 equatorial,1.27
3,C1-N2-C4-O5 79°; O5-C6-O7-C8 166°; C6-O7-C8-N9 -173°; O7-C8-N9-C10 66°; C8 on N9 equatorial,1.49
4,C1-N2-C4-O5 90°; O5-C6-O7-C8 -94°; C6-O7-C8-N9 82°; O7-C8-N9-C10 -77°; C8 on N9 equatorial,2.83

CN(C)[C@@]12SC[C@@](N)(S(N)(=O)=O)[C@@H]1SCC[C@@H]2N:

conformer,shape,ΔE (kcal/mol)
1,C1-N2-C4-S5 -176°; C6-C7-N8-H27 178°; C6-C7-S9-N10 -171°; C7-S9-N10-H29 130°; C16-C17-N18-H37 -51°,0.00
2,C1-N2-C4-S5 47°; C6-C7-N8-H27 -59°; C6-C7-S9-N10 -57°; C7-S9-N10-H29 150°; C16-C17-N18-H37 52°; N2 on C4 axial; S5 on C4 equatorial; C7 on C13 axial; N18 on C17 axial; hydrogen bond N8-H···N18 2.20 Å,0.03
3,C1-N2-C4-S5 44°; C6-C7-N8-H27 171°; C6-C7-S9-N10 -161°; C7-S9-N10-H29 -99°; C16-C17-N18-H37 54°; N2 on C4 axial; S5 on C4 equatorial; C7 on C13 axial; N18 on C17 axial; hydrogen bond N8-H···N18 1.98 Å,1.51
4,C1-N2-C4-S5 -175°; C6-C7-N8-H27 -164°; C6-C7-S9-N10 -162°; C7-S9-N10-H29 -118°; C16-C17-N18-H37 -53°,2.45
5,C1-N2-C4-S5 40°; C6-C7-N8-H27 -171°; C6-C7-S9-N10 54°; C7-S9-N10-H29 -95°; C16-C17-N18-H37 -57°; hydrogen bond N10-H···N2 2.10 Å,3.32